Geometry, calculated (isolated molecules, Å, at the energy minimum)

22
C9H10O3
C -0.9395 -1.6624 -3.9881
C 1.1758 1.7533 1.7846
O 1.4170 -0.5582 -0.5005
O -0.6727 1.2000 2.9091
H -0.0587 -1.2604 2.7534
O -0.3617 -1.1087 0.7685
C -0.5203 2.5462 2.9873
H 0.9481 3.9529 2.2232
H -1.9425 -1.9865 -3.7191
H 2.0593 1.6593 1.1790
H -1.5919 -1.6813 -1.2902
C 0.2803 -0.9546 -0.4076
H 0.8698 -0.9313 -2.9376
C 0.4083 -0.7308 1.9285
C -0.1455 -1.2806 -2.7865
H -1.0165 -0.8224 -4.6789
C 0.5912 2.9435 2.3209
H -0.4443 -2.4707 -4.5275
C -0.5932 -1.3447 -1.5312
H 1.4338 -1.0623 1.7950
H -1.2710 3.0716 3.5476
C 0.3742 0.7281 2.1701

Structure: C/C=C/C(=O)OCc1ccco1

22
C9H10O3
C -1.8110 -1.6834 0.4720
O -0.4911 1.4630 0.3123
C 1.7279 1.5800 -0.3178
H -1.5967 -1.9937 -0.5349
H 1.7565 2.2788 0.5055
C 2.8435 1.3316 -1.0152
O -2.1729 -0.3592 2.2333
C 0.4077 0.9682 -0.5668
H -1.9720 -3.5748 1.6887
H 2.1086 -0.0874 -2.4538
H 3.4106 0.9726 -3.0286
C -1.9948 -2.5014 1.6309
H 3.7315 1.8667 -0.6963
C 3.0281 0.4116 -2.1747
C -1.9294 -0.3978 0.8903
H -2.4621 1.6409 0.6725
H 3.7843 -0.3355 -1.9288
C -1.8164 0.9062 0.2013
C -2.2074 -1.6466 2.6611
H -2.0707 0.7951 -0.8487
H -2.3954 -1.7880 3.7091
O 0.1212 0.1532 -1.4113

Structure: C/C=C\C(=O)OCc1ccco1

23
C9H7N5O2
H -4.8071 0.6217 1.7275
C 3.1588 -1.1514 0.8807
C -1.9076 -0.4245 -1.6551
C 4.1559 1.0310 -0.2198
C 0.8207 -0.6526 0.2093
C 2.2629 -0.2974 0.2339
N 4.4644 -0.9204 0.9618
H 2.1554 1.5555 -0.8557
C -3.2904 -0.4633 -1.5464
C -1.2590 0.0772 -0.5422
N -3.8417 0.8744 1.6331
C 2.7808 0.8426 -0.3412
N 4.9682 0.1835 0.4053
C -3.1941 0.4125 0.5345
O 0.1196 0.2108 -0.5736
H 4.6410 1.9005 -0.6398
N -3.9506 -0.0555 -0.4667
H -3.8958 -0.8433 -2.3588
H -1.3746 -0.7608 -2.5280
H -3.2971 1.0033 2.4647
O 0.3379 -1.5870 0.7804
H 2.8065 -2.0589 1.3499
N -1.8541 0.5020 0.5460

Structure: Nc1nccc(OC(=O)c2ccnnc2)n1

38
C11H19ClN4O2S
C -0.5649 2.6837 1.2514
O 1.8466 -1.7633 -0.3349
N 0.8807 -0.4129 1.2323
H -0.7929 -5.8208 -0.5163
H -2.5036 3.1205 -1.1316
N -3.1592 1.1305 -0.7432
H -1.9906 3.9473 2.2930
H -0.0396 -0.1162 1.5401
C -0.6020 -5.0356 -1.2459
C -1.6300 1.9052 0.5478
C 0.7068 2.8754 0.4136
H 0.4424 3.3999 -0.5090
H 2.4985 2.0095 -0.3341
H -0.4085 -5.4969 -2.2119
Cl 3.4037 -3.1925 -1.7417
H -0.1951 -1.3959 -0.2532
H 1.3592 3.5525 0.9743
N -1.9489 0.6340 0.9185
C 1.8363 0.6854 1.2372
H -1.4936 -4.4170 -1.3286
H 0.4081 -3.7484 0.1660
C 1.5510 1.6461 0.0625
H -1.3490 4.6558 0.8098
H -3.8565 0.9647 -1.4469
H 1.4883 -4.8058 -0.7498
C 0.5789 -4.2072 -0.8083
S 0.8173 0.5864 -1.2298
C -1.0956 4.0513 1.6822
H -0.3442 4.5929 2.2555
H 1.7995 -1.6024 -2.3857
H 2.8338 0.2665 1.1193
N -2.8729 0.1613 0.1284
H 1.7950 1.2042 2.1945
H -0.3158 2.1173 2.1519
C 1.8233 -2.3449 -1.5914
C 0.7542 -0.8869 -0.0971
C -2.4214 2.2393 -0.5233
O 0.7607 -3.1828 -1.7952

Structure: CCO[C@H](Cl)O[C@H]1NC[C@H](C[C@@H](C)c2c[nH]nn2)S1

41
C13H22BNO4
H 1.8741 -1.8433 3.2720
H 1.4789 1.4856 1.5034
H 0.7358 -0.6683 -1.4198
C 0.6745 -0.8547 1.0796
H -1.6432 1.6216 0.3822
O 1.4787 -1.6173 0.5966
H 0.6254 2.4267 0.3111
C 2.0866 2.1158 -1.8086
O -2.5226 1.3219 -3.2846
H 1.7386 3.1302 -1.5890
B -1.2943 0.7220 -3.2842
H -3.1045 1.0516 -3.9962
H 0.2755 -1.3919 4.9237
H -1.8487 -1.7748 3.6750
C -1.2760 -1.0177 -1.1782
H 3.1866 1.8973 0.0062
C -0.1403 -0.0886 -1.1234
H 0.9375 2.0946 -3.6033
C 1.0878 1.4395 -2.7410
H -0.6849 1.9585 -1.6056
H 1.5200 0.5179 -3.1390
C -1.2711 -2.5335 4.2092
C -0.2797 1.0881 -2.1297
O 0.2534 -0.9472 2.3460
H -1.6985 -2.6717 5.1993
C -1.2007 0.8395 1.0001
H -1.9276 0.0388 1.1107
H -0.9918 1.2566 1.9834
C -2.2150 -1.7742 -1.2241
C 0.0889 0.3489 0.3466
O -0.8671 -0.1404 -4.2553
H -1.5179 -0.3663 -4.9205
H 3.0324 2.2250 -2.3442
H -3.0355 -2.4465 -1.2677
H -1.3609 -3.4751 3.6691
H 2.6413 0.3691 -0.6409
H 0.7192 -2.9569 2.5074
C 2.3416 1.4071 -0.4803
C 0.8209 -2.0586 3.1111
C 1.1413 1.4751 0.4639
N 0.1415 -2.2041 4.3393

Structure: C#C[C@H]1[C@H](B(O)O)CCCC[C@]1(C)C(=O)OCNC

41
C13H22BNO4
H -1.2892 3.5948 -0.0131
C 1.0219 0.6955 2.7466
H 0.3580 3.4676 -0.7060
C -0.5816 2.9470 -0.5206
H 0.3243 3.0682 -3.1022
C -1.4991 -0.2756 1.8518
H 2.3672 -1.3484 1.9165
H 3.0549 0.0415 1.0958
C 0.9424 0.1168 1.3282
H -0.8164 1.8387 -3.6906
C 2.3432 -1.4992 -0.2163
O -2.8914 -2.1839 -0.5165
H -3.3932 0.4151 2.8890
C -2.5048 0.0874 2.4092
O 1.7730 1.6714 -0.3430
C 0.0121 -2.4873 -0.7314
O -2.7303 0.0315 -1.2509
H -3.8081 -2.0209 -0.7488
H 1.9432 1.2655 2.8678
H -0.0922 -0.3680 -0.9383
H 1.4252 -3.1682 0.7614
C -0.2522 2.1812 -2.8264
H -1.9255 3.0443 -2.0223
H -0.0067 -2.5487 -1.8226
H 1.8919 -3.4981 -0.8815
H 3.3826 -1.8254 -0.2844
H -0.6371 -3.2879 -0.3736
H 2.1678 -0.8706 -1.0920
C 1.4433 -2.7354 -0.2428
O -0.3376 1.8834 0.4068
C -0.5900 -1.1335 -0.3350
C -0.3117 -0.7924 1.1630
H 1.0249 -0.1192 3.4710
H 0.4493 1.4019 -2.5408
H 0.1720 1.3388 2.9596
H -0.0631 -1.7266 1.6764
H -2.1527 0.8111 -1.3417
B -2.1362 -1.0608 -0.7076
C 2.2316 -0.6727 1.0663
N -1.1819 2.4298 -1.7239
C 0.8724 1.2915 0.3632

Structure: C#C[C@H]1[C@H](B(O)O)CCCC[C@@]1(C)C(=O)OCNC